Conformers (computed, gas phase, atoms numbered as in the SMILES, hydrogens last, ±0.4 kJ/mol)

**C#CCNC(=S)NC(C)C**

{"conformer": "1", "shape": "C2-C3-N4-C5 77°; C3-N4-C5-S6 160°; N4-C5-N7-C8 -175°; C5-N7-C8-C9 -155°", "energy_above_the_lowest_kj_per_mol": 0.00}
{"conformer": "2", "shape": "C2-C3-N4-C5 -179°; C3-N4-C5-S6 7°; N4-C5-N7-C8 -172°; C5-N7-C8-C9 -157°", "energy_above_the_lowest_kj_per_mol": 0.71}
{"conformer": "3", "shape": "C2-C3-N4-C5 -178°; C3-N4-C5-S6 3°; N4-C5-N7-C8 -12°; C5-N7-C8-C9 167°", "energy_above_the_lowest_kj_per_mol": 1.06}
{"conformer": "4", "shape": "C2-C3-N4-C5 -76°; C3-N4-C5-S6 -161°; N4-C5-N7-C8 177°; C5-N7-C8-C9 -153°", "energy_above_the_lowest_kj_per_mol": 1.26}

**C#CCNC(=S)NC(F)F**

{"conformer": "1", "shape": "C2-C3-N4-C5 177°; C3-N4-C5-S6 1°; N4-C5-N7-C8 23°; C5-N7-C8-F9 -65°", "energy_above_the_lowest_kj_per_mol": 0.00}
{"conformer": "2", "shape": "C2-C3-N4-C5 180°; C3-N4-C5-S6 -2°; N4-C5-N7-C8 172°; C5-N7-C8-F9 -94°", "energy_above_the_lowest_kj_per_mol": 0.40}
{"conformer": "3", "shape": "C2-C3-N4-C5 73°; C3-N4-C5-S6 167°; N4-C5-N7-C8 -177°; C5-N7-C8-F9 96°", "energy_above_the_lowest_kj_per_mol": 1.95}
{"conformer": "4", "shape": "C2-C3-N4-C5 87°; C3-N4-C5-S6 9°; N4-C5-N7-C8 -172°; C5-N7-C8-F9 91°", "energy_above_the_lowest_kj_per_mol": 4.58}
{"conformer": "5", "shape": "C2-C3-N4-C5 87°; C3-N4-C5-S6 6°; N4-C5-N7-C8 -27°; C5-N7-C8-F9 81°", "energy_above_the_lowest_kj_per_mol": 6.08}

**C#CCNC(=S)NCF**

{"conformer": "1", "shape": "C2-C3-N4-C5 -177°; C3-N4-C5-S6 1°; N4-C5-N7-C8 -13°; C5-N7-C8-F9 76°", "energy_above_the_lowest_kj_per_mol": 0.00}
{"conformer": "2", "shape": "C2-C3-N4-C5 -87°; C3-N4-C5-S6 -5°; N4-C5-N7-C8 14°; C5-N7-C8-F9 -76°", "energy_above_the_lowest_kj_per_mol": 4.45}
{"conformer": "3", "shape": "C2-C3-N4-C5 -178°; C3-N4-C5-S6 2°; N4-C5-N7-C8 -168°; C5-N7-C8-F9 84°", "energy_above_the_lowest_kj_per_mol": 5.32}
{"conformer": "4", "shape": "C2-C3-N4-C5 74°; C3-N4-C5-S6 165°; N4-C5-N7-C8 -174°; C5-N7-C8-F9 85°", "energy_above_the_lowest_kj_per_mol": 8.37}